## Bond dissociation enthalpy by substituent, calculated (isolated molecules, 298.15 K, ±0.6 kcal/mol)

| substituent | molecule | product | bond dissociation enthalpy (kcal/mol) |
| --- | --- | --- | --- |
| dimethylamino | CN(C)c1cccc([N+](=O)[O-])c1 | CN(C)c1[c]ccc([N+](=O)[O-])c1 + [H] | 111.8 |
| carbamoyl | NC(=O)c1cccc([N+](=O)[O-])c1 | NC(=O)c1[c]ccc([N+](=O)[O-])c1 + [H] | 112.4 |
| cyclobutyl | O=[N+]([O-])c1cccc(C2CCC2)c1 | O=[N+]([O-])c1cc[c]c(C2CCC2)c1 + [H] | 112.8 |
| aminomethyl | NCc1cccc([N+](=O)[O-])c1 | NCc1[c]ccc([N+](=O)[O-])c1 + [H] | 113.1 |
| methyl | Cc1cccc([N+](=O)[O-])c1 | Cc1[c]ccc([N+](=O)[O-])c1 + [H] | 113.2 |
| 4-cyanophenyl | N#Cc1ccc(-c2cccc([N+](=O)[O-])c2)cc1 | N#Cc1ccc(-c2[c]ccc([N+](=O)[O-])c2)cc1 + [H] | 113.2 |
| carboxymethyl | O=C(O)Cc1cccc([N+](=O)[O-])c1 | O=C(O)Cc1[c]ccc([N+](=O)[O-])c1 + [H] | 113.3 |
| H | O=[N+]([O-])c1ccccc1 | O=[N+]([O-])c1cc[c]cc1 + [H] | 113.4 |
| mercapto | O=[N+]([O-])c1cccc(S)c1 | O=[N+]([O-])c1cc[c]c(S)c1 + [H] | 113.6 |
| acetamido | CC(=O)Nc1cccc([N+](=O)[O-])c1 | CC(=O)Nc1[c]ccc([N+](=O)[O-])c1 + [H] | 113.7 |
| chloromethyl | O=[N+]([O-])c1cccc(CCl)c1 | O=[N+]([O-])c1cc[c]c(CCl)c1 + [H] | 113.8 |
| methoxy | COc1cccc([N+](=O)[O-])c1 | COc1[c]ccc([N+](=O)[O-])c1 + [H] | 113.8 |
| hydroxy | O=[N+]([O-])c1cccc(O)c1 | O=[N+]([O-])c1cc[c]c(O)c1 + [H] | 114.3 |
| formyl | O=Cc1cccc([N+](=O)[O-])c1 | O=Cc1[c]ccc([N+](=O)[O-])c1 + [H] | 114.5 |
| methoxycarbonyl | COC(=O)c1cccc([N+](=O)[O-])c1 | COC(=O)c1[c]ccc([N+](=O)[O-])c1 + [H] | 114.7 |
| trifluoromethyl | O=[N+]([O-])c1cccc(C(F)(F)F)c1 | O=[N+]([O-])c1cc[c]c(C(F)(F)F)c1 + [H] | 114.9 |
| chloro | O=[N+]([O-])c1cccc(Cl)c1 | O=[N+]([O-])c1cc[c]c(Cl)c1 + [H] | 115.1 |
| fluoro | O=[N+]([O-])c1cccc(F)c1 | O=[N+]([O-])c1cc[c]c(F)c1 + [H] | 115.9 |
| nitro | O=[N+]([O-])c1cccc([N+](=O)[O-])c1 | O=[N+]([O-])c1[c]ccc([N+](=O)[O-])c1 + [H] | 116.3 |